Vibrations (computed, isolated molecules, harmonic):

OC[C@@H](C[C@H]([C@H](O)B(O)O)[C@H]1CCCN1)c1ccc(C(F)F)cn1, C15H23BF2N2O4:

Harmonic vibrations (cm^-1): 9, 17, 26, 32, 46, 50, 62, 74, 93, 104, 125, 130, 164, 182, 189, 214, 237, 262, 278, 288, 300, 304, 331, 341, 381, 398, 408, 427, 443, 486, 506, 522, 551, 555, 576, 582, 620, 647, 660, 680, 683, 695, 741, 759, 795, 797, 844, 850, 869, 877, 897, 903, 913, 934, 942, 960, 965, 989, 993, 1005, 1016, 1036, 1044, 1046, 1074, 1079, 1088, 1090, 1109, 1114, 1132, 1136, 1145, 1157, 1185, 1200, 1214, 1220, 1225, 1254, 1258, 1269, 1279, 1280, 1294, 1314, 1321, 1326, 1340, 1348, 1352, 1363, 1366, 1378, 1382, 1396, 1402, 1408, 1412, 1448, 1452, 1459, 1467, 1490, 1491, 1498, 1501, 1503, 1520, 1530, 1617, 1655, 2978, 2990, 2999, 3021, 3031, 3036, 3039, 3047, 3049, 3090, 3091, 3093, 3113, 3115, 3122, 3174, 3183, 3194, 3535, 3559, 3812, 3833, 3904
Zero-point energy: 245.0 kcal/mol
Entropy at 298.15 K (vibrations below 60 cm^-1 counted as 60): 682.9 J/(mol K)
Rotational constants (GHz): 0.381, 0.111, 0.097

OC[C@@H](C[C@@H]1[C@H]2NCCC[C@H]2CC[C@H]1Br)N1CCc2[nH]ccc21, C18H28BrN3O:

Harmonic vibrations (cm^-1): 27, 41, 45, 63, 83, 90, 114, 138, 152, 154, 182, 202, 216, 233, 237, 259, 280, 300, 319, 326, 349, 362, 388, 430, 433, 437, 462, 466, 491, 495, 532, 597, 604, 622, 628, 654, 696, 700, 709, 718, 724, 731, 786, 825, 843, 846, 861, 879, 886, 898, 914, 927, 948, 954, 966, 971, 1011, 1016, 1023, 1042, 1048, 1059, 1072, 1078, 1094, 1099, 1105, 1127, 1140, 1143, 1150, 1162, 1168, 1181, 1183, 1196, 1201, 1213, 1236, 1243, 1249, 1258, 1264, 1274, 1287, 1308, 1315, 1316, 1333, 1346, 1351, 1352, 1360, 1368, 1372, 1378, 1382, 1385, 1392, 1397, 1408, 1411, 1413, 1420, 1433, 1458, 1483, 1487, 1488, 1490, 1493, 1494, 1498, 1502, 1505, 1506, 1520, 1542, 1613, 2979, 2997, 3014, 3015, 3016, 3018, 3019, 3025, 3027, 3030, 3051, 3066, 3068, 3074, 3075, 3077, 3084, 3086, 3091, 3093, 3102, 3108, 3131, 3246, 3267, 3537, 3692, 3779
Zero-point energy: 282.8 kcal/mol
Entropy at 298.15 K (vibrations below 60 cm^-1 counted as 60): 628.7 J/(mol K)
Rotational constants (GHz): 0.304, 0.149, 0.113

OC[C@@H](CCCCN1COC[C@@H]2CCCCS[C@@H]2C1)c1c[nH]nn1, C17H30N4O2S:

Harmonic vibrations (cm^-1): 13, 34, 38, 44, 62, 67, 80, 96, 114, 130, 162, 171, 187, 196, 201, 224, 235, 244, 269, 284, 300, 310, 316, 336, 356, 367, 373, 415, 451, 460, 474, 485, 510, 553, 560, 587, 640, 643, 676, 692, 704, 742, 748, 752, 785, 805, 825, 837, 842, 867, 880, 895, 903, 937, 946, 966, 976, 986, 990, 1008, 1014, 1033, 1037, 1048, 1052, 1060, 1072, 1079, 1090, 1110, 1123, 1128, 1128, 1133, 1141, 1162, 1170, 1184, 1198, 1203, 1214, 1230, 1255, 1262, 1265, 1272, 1286, 1291, 1303, 1306, 1312, 1321, 1324, 1332, 1336, 1344, 1352, 1374, 1375, 1388, 1390, 1392, 1394, 1396, 1398, 1410, 1415, 1416, 1419, 1422, 1425, 1436, 1463, 1476, 1483, 1488, 1491, 1494, 1495, 1498, 1499, 1503, 1506, 1510, 1517, 1599, 2982, 2997, 3004, 3008, 3012, 3019, 3024, 3025, 3030, 3034, 3035, 3037, 3039, 3046, 3050, 3060, 3065, 3068, 3074, 3076, 3079, 3080, 3088, 3096, 3100, 3105, 3116, 3274, 3669, 3828
Zero-point energy: 298.9 kcal/mol
Entropy at 298.15 K (vibrations below 60 cm^-1 counted as 60): 670.9 J/(mol K)
Rotational constants (GHz): 0.338, 0.160, 0.139

OC[C@@H](CCCCN1COC[C@@H]2CCCCS[C@H]2C1)c1c[nH]nn1, C17H30N4O2S:

Harmonic vibrations (cm^-1): 11, 26, 34, 52, 59, 67, 89, 91, 117, 139, 155, 170, 175, 183, 220, 224, 242, 269, 281, 284, 289, 313, 325, 341, 356, 371, 378, 400, 440, 452, 461, 485, 512, 567, 585, 590, 611, 639, 668, 684, 709, 744, 745, 777, 801, 821, 838, 843, 869, 886, 901, 911, 934, 955, 960, 975, 978, 987, 993, 1020, 1032, 1038, 1051, 1071, 1072, 1079, 1088, 1093, 1107, 1116, 1119, 1130, 1134, 1144, 1154, 1168, 1172, 1186, 1198, 1218, 1226, 1239, 1245, 1262, 1271, 1274, 1278, 1290, 1296, 1298, 1305, 1323, 1327, 1330, 1334, 1337, 1340, 1353, 1356, 1372, 1379, 1388, 1392, 1395, 1395, 1398, 1402, 1415, 1417, 1425, 1453, 1463, 1477, 1482, 1486, 1492, 1494, 1496, 1496, 1497, 1500, 1502, 1508, 1514, 1522, 1591, 2920, 2950, 2957, 2978, 3009, 3012, 3014, 3018, 3020, 3024, 3024, 3025, 3032, 3037, 3044, 3062, 3064, 3069, 3070, 3074, 3075, 3084, 3095, 3099, 3100, 3104, 3114, 3258, 3670, 3712
Zero-point energy: 299.0 kcal/mol
Entropy at 298.15 K (vibrations below 60 cm^-1 counted as 60): 669.9 J/(mol K)
Rotational constants (GHz): 0.258, 0.177, 0.128

OC[C@@H](CCCc1ccccn1)c1ccccc1, C16H19NO:

Harmonic vibrations (cm^-1): 27, 34, 42, 52, 86, 115, 131, 152, 182, 225, 260, 298, 343, 356, 394, 407, 412, 435, 500, 506, 515, 545, 597, 618, 628, 638, 712, 737, 762, 771, 780, 806, 855, 859, 868, 904, 914, 926, 983, 987, 993, 1004, 1012, 1014, 1018, 1028, 1050, 1054, 1072, 1090, 1097, 1102, 1131, 1136, 1166, 1172, 1186, 1190, 1200, 1225, 1251, 1256, 1275, 1286, 1320, 1334, 1343, 1353, 1357, 1372, 1387, 1403, 1406, 1467, 1477, 1487, 1490, 1498, 1501, 1518, 1527, 1533, 1619, 1631, 1645, 1652, 3009, 3026, 3033, 3049, 3055, 3060, 3070, 3100, 3106, 3167, 3172, 3175, 3185, 3186, 3194, 3200, 3206, 3216, 3663
Zero-point energy: 199.5 kcal/mol
Entropy at 298.15 K (vibrations below 60 cm^-1 counted as 60): 534.9 J/(mol K)
Rotational constants (GHz): 1.038, 0.206, 0.188

OC[C@@H](CCO[C@@H](F)c1nnsn1)c1ncco1, C9H11FN4O3S:

Harmonic vibrations (cm^-1): 9, 19, 26, 32, 41, 92, 102, 116, 144, 179, 191, 266, 280, 299, 325, 361, 385, 406, 472, 569, 577, 618, 623, 638, 668, 707, 745, 759, 772, 774, 848, 864, 872, 886, 911, 934, 944, 971, 1022, 1023, 1054, 1058, 1085, 1102, 1132, 1137, 1143, 1166, 1198, 1205, 1214, 1238, 1254, 1275, 1284, 1333, 1352, 1377, 1385, 1410, 1416, 1433, 1452, 1454, 1481, 1512, 1520, 1537, 1568, 1613, 3029, 3032, 3058, 3060, 3068, 3093, 3105, 3112, 3280, 3311, 3743
Zero-point energy: 135.5 kcal/mol
Entropy at 298.15 K (vibrations below 60 cm^-1 counted as 60): 554.2 J/(mol K)
Rotational constants (GHz): 0.713, 0.159, 0.149